Geometry (computed, isolated molecules, Å, at the energy minimum)

O=[N+]([O-])c1ccc(C#CCc2cccs2)cc1, C13H9NO2S

Rotational constants (GHz): 1.436, 0.135, 0.126

26
O=[N+]([O-])c1ccc(C#CCc2cccs2)cc1 C13H9NO2S
O -5.773 -2.277 1.389
N -5.304 -1.628 0.466
O -5.921 -1.291 -0.535
C -3.897 -1.221 0.566
C -3.175 -1.587 1.691
C -1.848 -1.198 1.784
C -1.255 -0.451 0.759
C 0.110 -0.043 0.858
C 1.263 0.311 0.932
C 2.649 0.773 0.999
C 3.235 1.100 -0.346
C 4.467 0.746 -0.817
C 4.734 1.267 -2.114
C 3.695 2.005 -2.599
S 2.391 2.067 -1.489
C -2.012 -0.100 -0.366
C -3.339 -0.484 -0.467
H -3.652 -2.163 2.469
H -1.262 -1.470 2.649
H 2.692 1.650 1.650
H 3.269 0.006 1.464
H 5.156 0.134 -0.254
H 5.649 1.096 -2.660
H 3.619 2.504 -3.550
H -1.550 0.476 -1.155
H -3.941 -0.222 -1.323

O=[N+]([O-])c1ccc(CC#C[SiH3])cc1, C9H9NO2Si

Rotational constants (GHz): 1.820, 0.254, 0.226

22
O=[N+]([O-])c1ccc(CC#C[SiH3])cc1 C9H9NO2Si
O 0.281 3.433 3.148
N -0.163 3.644 2.029
O -0.472 4.745 1.597
C -0.338 2.491 1.139
C -0.868 2.697 -0.126
C -1.024 1.601 -0.961
C -0.655 0.323 -0.542
C -0.875 -0.848 -1.476
C -0.017 -1.997 -1.206
C 0.703 -2.946 -0.971
Si 1.801 -4.358 -0.638
C -0.122 0.150 0.734
C 0.038 1.235 1.586
H -1.140 3.693 -0.436
H -1.431 1.743 -1.953
H -0.718 -0.520 -2.505
H -1.919 -1.165 -1.410
H 2.689 -4.025 0.488
H 0.993 -5.539 -0.294
H 2.607 -4.643 -1.836
H 0.180 -0.836 1.056
H 0.450 1.123 2.576

OC#CC[C@@H]1CO1, C5H6O2

Rotational constants (GHz): 10.048, 1.067, 1.006

13
OC#CC[C@@H]1CO1 C5H6O2
O 1.372 -1.984 2.641
C 0.727 -1.078 1.938
C 0.207 -0.230 1.264
C -0.440 0.770 0.413
C -0.713 0.234 -0.968
C 0.220 0.474 -2.063
O -1.004 1.215 -1.960
H 0.788 -2.331 3.321
H 0.185 1.659 0.325
H -1.381 1.084 0.867
H -1.342 -0.648 -1.014
H 1.116 1.050 -1.868
H 0.265 -0.215 -2.895